Computed enthalpies of isomers of C3H5BrClN (gas phase, 298.15 K, ±0.007 eV):

| isomer | ΔH relative to the lowest isomer listed (eV) |
| --- | --- |
| ClC/N=C/CBr | 0.000 |
| ClC/N=C\CBr | 0.141 |